Calculated enthalpies of homolysis (gas phase, 298.15 K, some bonds left out, from a machine-learned potential, ±0.02 eV):

**NC1CCCC(C=O)C1**

bond: radicals formed; enthalpy of homolysis (eV)
C-C: NC1C[CH]CCC1 + formyl radical ([CH]=O); 3.583
C-H: NC1CCC[C](C=O)C1 + hydrogen atom ([H]); 3.744
C-N: amino radical ([NH2]) + O=CC1C[CH]CCC1; 3.754
C-H: NC1CCCC([C]=O)C1 + hydrogen atom ([H]); 3.863
C-H: N[C]1CCCC(C=O)C1 + hydrogen atom ([H]); 3.942
C-H: NC1C[CH]CC(C=O)C1 + hydrogen atom ([H]); 4.291
C-H: NC1CC[CH]C(C=O)C1 + hydrogen atom ([H]); 4.314
C-H: NC1[CH]CCC(C=O)C1 + hydrogen atom ([H]); 4.323
N-H: [NH]C1CCCC(C=O)C1 + hydrogen atom ([H]); 4.361
C-H: NC1[CH]C(C=O)CCC1 + hydrogen atom ([H]); 4.362

**NC1CCCC(CO)C1**

C-C: NC1C[CH]CCC1 + [CH2]O; 3.725
C-N: amino radical ([NH2]) + OCC1C[CH]CCC1; 3.766
C-H: N[C]1CCCC(CO)C1 + hydrogen atom ([H]); 3.953
C-O: [CH2]C1CCCC(N)C1 + hydroxyl radical ([OH]); 4.091
C-H: NC1CCC[C](CO)C1 + hydrogen atom ([H]); 4.107
C-H: NC1CCCC([CH]O)C1 + hydrogen atom ([H]); 4.137
C-H: NC1CC[CH]C(CO)C1 + hydrogen atom ([H]); 4.262
C-H: NC1C[CH]CC(CO)C1 + hydrogen atom ([H]); 4.271
C-H: NC1[CH]C(CO)CCC1 + hydrogen atom ([H]); 4.278
C-H: NC1[CH]CCC(CO)C1 + hydrogen atom ([H]); 4.308
N-H: [NH]C1CCCC(CO)C1 + hydrogen atom ([H]); 4.359
O-H: NC1CCCC(C[O])C1 + hydrogen atom ([H]); 4.528

**NC1CCCC(Cl)C1**

C-Cl: NC1C[CH]CCC1 + chlorine atom ([Cl]); 3.722
C-N: amino radical ([NH2]) + ClC1C[CH]CCC1; 3.743
C-H: N[C]1CCCC(Cl)C1 + hydrogen atom ([H]); 3.939
C-H: NC1CCC[C](Cl)C1 + hydrogen atom ([H]); 4.180
C-H: NC1CC[CH]C(Cl)C1 + hydrogen atom ([H]); 4.258
C-H: NC1C[CH]CC(Cl)C1 + hydrogen atom ([H]); 4.293
C-H: NC1[CH]C(Cl)CCC1 + hydrogen atom ([H]); 4.298
C-H: NC1[CH]CCC(Cl)C1 + hydrogen atom ([H]); 4.336
N-H: [NH]C1CCCC(Cl)C1 + hydrogen atom ([H]); 4.365

**NC1CCCC(N)C1**

C-N: amino radical ([NH2]) + NC1C[CH]CCC1; 3.744
C-H: N[C]1CCCC(N)C1 + hydrogen atom ([H]); 3.943
C-H: NC1C[CH]CC(N)C1 + hydrogen atom ([H]); 4.285
C-H: NC1[CH]CCC(N)C1 + hydrogen atom ([H]); 4.322
C-H: NC1[CH]C(N)CCC1 + hydrogen atom ([H]); 4.363
N-H: [NH]C1CCCC(N)C1 + hydrogen atom ([H]); 4.369

**NC1CCCC(O[N+](=O)[O-])C1**

N-O: NC1CCCC([O])C1 + O=[N+][O-]; 1.831
C-O: NC1C[CH]CCC1 + [O][N+](=O)[O-]; 3.676
C-N: amino radical ([NH2]) + O=[N+]([O-])OC1C[CH]CCC1; 3.750
C-H: N[C]1CCCC(O[N+](=O)[O-])C1 + hydrogen atom ([H]); 3.938
C-H: NC1C[CH]CC(O[N+](=O)[O-])C1 + hydrogen atom ([H]); 4.301
C-H: NC1[CH]CCC(O[N+](=O)[O-])C1 + hydrogen atom ([H]); 4.340
C-H: NC1CC[CH]C(O[N+](=O)[O-])C1 + hydrogen atom ([H]); 4.340
C-H: NC1[CH]C(O[N+](=O)[O-])CCC1 + hydrogen atom ([H]); 4.353
N-H: [NH]C1CCCC(O[N+](=O)[O-])C1 + hydrogen atom ([H]); 4.381

**NC1CCCC(S)C1**

C-S: NC1C[CH]CCC1 + sulfanyl radical ([SH]); 3.246
C-N: amino radical ([NH2]) + SC1C[CH]CCC1; 3.752
S-H: NC1CCCC([S])C1 + hydrogen atom ([H]); 3.799
C-H: N[C]1CCCC(S)C1 + hydrogen atom ([H]); 3.943
C-H: NC1CCC[C](S)C1 + hydrogen atom ([H]); 4.040
C-H: NC1C[CH]CC(S)C1 + hydrogen atom ([H]); 4.291
C-H: NC1CC[CH]C(S)C1 + hydrogen atom ([H]); 4.299
C-H: NC1[CH]CCC(S)C1 + hydrogen atom ([H]); 4.339
C-H: NC1[CH]C(S)CCC1 + hydrogen atom ([H]); 4.342
N-H: [NH]C1CCCC(S)C1 + hydrogen atom ([H]); 4.367

**NCC1CCCC(Br)C1**

C-Br: NCC1C[CH]CCC1 + bromine atom ([Br]); 3.136
C-C: [CH2]N + BrC1C[CH]CCC1; 3.533
C-N: amino radical ([NH2]) + [CH2]C1CCCC(Br)C1; 3.713
C-H: N[CH]C1CCCC(Br)C1 + hydrogen atom ([H]); 3.990
C-H: NCC1[CH]C(Br)CCC1 + hydrogen atom ([H]); 4.180
C-H: NCC1CCC[C](Br)C1 + hydrogen atom ([H]); 4.226
C-H: NC[C]1CCCC(Br)C1 + hydrogen atom ([H]); 4.228
C-H: NCC1C[CH]CC(Br)C1 + hydrogen atom ([H]); 4.289
N-H: [NH]CC1CCCC(Br)C1 + hydrogen atom ([H]); 4.299
C-H: NCC1[CH]CCC(Br)C1 + hydrogen atom ([H]); 4.301

**NCC1CCCC(C(=O)O)C1**

C-C: [CH2]N + O=C(O)C1C[CH]CCC1; 3.539
C-N: amino radical ([NH2]) + [CH2]C1CCCC(C(=O)O)C1; 3.713
C-H: NCC1CCC[C](C(=O)O)C1 + hydrogen atom ([H]); 3.929
C-H: N[CH]C1CCCC(C(=O)O)C1 + hydrogen atom ([H]); 3.992
C-C: NCC1C[CH]CCC1 + O=[C]O; 3.993
C-H: NC[C]1CCCC(C(=O)O)C1 + hydrogen atom ([H]); 4.231
C-H: NCC1C[CH]CC(C(=O)O)C1 + hydrogen atom ([H]); 4.292
N-H: [NH]CC1CCCC(C(=O)O)C1 + hydrogen atom ([H]); 4.297
C-H: NCC1[CH]CCC(C(=O)O)C1 + hydrogen atom ([H]); 4.305
C-H: NCC1[CH]C(C(=O)O)CCC1 + hydrogen atom ([H]); 4.328
C-H: NCC1CC[CH]C(C(=O)O)C1 + hydrogen atom ([H]); 4.334
O-H: NCC1CCCC(C([O])=O)C1 + hydrogen atom ([H]); 4.716
C-O: NCC1CCCC([C]=O)C1 + hydroxyl radical ([OH]); 4.729